# Heats of reaction, computed (isolated molecules, 298.15 K, ±0.6 kcal/mol)

reaction	ΔH (kcal/mol)	Gibbs energy of reaction (kcal/mol)
C#CCC(N)CC(C)(C)C + [H][H] (hydrogen) ⇌ C=CCC(N)CC(C)(C)C	-39.4	-30.6
C#CCC(N)CC(C)(C)C + C (methane) ⇌ C#CCC (ethylacetylene) + CC(C)(C)CCN	5.9	3.1